## Calculated tautomers (gas phase, 298.15 K, ±1.5 kJ/mol)

tautomer A: tautomer B, ΔH (A to B) (kJ/mol), ΔG (A to B) (kJ/mol), B at equilibrium (%)
CC(=O)CCC(=N)S: CC(=O)CCC(N)=S, -44, -38, >99
CC(O)=CCC(=N)S: CC(=O)CCC(N)=S, -77, -78, >99
CC(O)=CC=C(N)S: CC(=O)CCC(N)=S, -88, -89, >99
C=C(O)CC=C(N)S: CC(=O)CCC(N)=S, -122, -122, >99